Isomers (calculated, gas phase, 298.15 K)

C7H11N3O4S (±0.2 kcal/mol)

isomer,ΔH relative to the lowest isomer listed (kcal/mol)
O=[N+]([O-])[C@H]1SCC[C@@H]2NCC[C@]21[N+](=O)[O-],3.2
O=[N+]([O-])[C@H]1SCC[C@@H]2NCC[C@@]21[N+](=O)[O-],0.0
O=[N+]([O-])[C@H]1SCC[C@H]2NCC[C@@]21[N+](=O)[O-],9.5
O=[N+]([O-])[C@H]1SCC[C@H]2NCC[C@]21[N+](=O)[O-],2.1

C18H28FN3OS (±0.3 kcal/mol)

isomer,ΔH relative to the lowest isomer listed (kcal/mol)
CC(C)[C@H]1CCCC[C@H]2CC[C@](F)(C(=O)c3cc(NN)sn3)C[C@H]21,2.8
CC(C)[C@H]1CCCC[C@@H]2CC[C@](F)(C(=O)c3cc(NN)sn3)C[C@H]21,0.4
CC(C)[C@H]1CCCC[C@H]2CC[C@](F)(C(=O)c3cc(NN)sn3)C[C@@H]21,0.0
CC(C)[C@H]1CCCC[C@H]2CC[C@@](F)(C(=O)c3cc(NN)sn3)C[C@@H]21,0.0

C13H17PS (±0.2 kcal/mol)

isomer,ΔH relative to the lowest isomer listed (kcal/mol)
C=C[C@H](S/C=C/P(C)C)c1ccccc1,0.0
C=C[C@H](S/C=C\P(C)C)c1ccccc1,1.1

C17H22N4O (±0.3 kcal/mol)

isomer,ΔH relative to the lowest isomer listed (kcal/mol)
C#CCc1ncnc(O[C@H]2CC[C@@H](/C=C\C3CCC3)CN2)n1,0.0
C#CCc1ncnc(O[C@H]2CC[C@H](/C=C/C3CCC3)CN2)n1,1.3

C10H15N3O (±0.6 kcal/mol)

isomer,ΔH relative to the lowest isomer listed (kcal/mol)
CN(Cc1ccc(N)cc1)C(=O)CN,0.0
CC(=O)Nc1ccc(C(C)(C)C)nn1,7.2
N[C@H]1CCNC[C@@H]1/C=N/c1ccco1,33.2
c1nncc(OCC2CCCCC2)n1,30.7
CO[C@H]1c2cncc(N)c2[C@@H]1N(C)C,54.4
C[C@H]1CCC[C@@H]1CC(=O)c1nnc[nH]1,11.3

C13H22S (±0.6 kcal/mol)

isomer,ΔH relative to the lowest isomer listed (kcal/mol)
C1CC[C@H]2[C@H](C1)CC[C@H]1CCCS[C@@H]12,0.0
C=C[C@H](S/C=C/C(C)(C)C)C1CCC1,56.4

C7H10F3N (±0.2 kcal/mol)

isomer,ΔH relative to the lowest isomer listed (kcal/mol)
N[C@H]1C=CCC[C@H]1C(F)(F)F,0.3
N[C@H]1C=CCC[C@@H]1C(F)(F)F,0.0

C9H11F3O2 (±0.2 kcal/mol)

isomer,ΔH relative to the lowest isomer listed (kcal/mol)
CC(=O)O[C@H]1CCC=C[C@@H]1C(F)(F)F,0.0
CC(=O)O[C@H]1CCC=C[C@H]1C(F)(F)F,1.0